## Conformers (computed, isolated molecules, atoms numbered as in the SMILES, hydrogens last, from a machine-learned potential, ±0.1 kcal/mol)

### CC(=O)C[C@H]1C=CCC[C@H]1CC(=O)O

conformer,shape,energy above the lowest (kcal/mol)
1,C1-C2-C4-C5 164°; C2-C4-C5-C6 151°; C9-C10-C11-C12 -68°; C10-C11-C12-O13 -19°; C11-C12-O14-H30 177°,0.00
2,C1-C2-C4-C5 -163°; C2-C4-C5-C6 64°; C9-C10-C11-C12 -72°; C10-C11-C12-O13 -11°; C11-C12-O14-H30 178°,0.19
3,C1-C2-C4-C5 -69°; C2-C4-C5-C6 150°; C9-C10-C11-C12 -173°; C10-C11-C12-O13 -9°; C11-C12-O14-H30 177°,0.23
4,C1-C2-C4-C5 -168°; C2-C4-C5-C6 71°; C9-C10-C11-C12 -53°; C10-C11-C12-O13 114°; C11-C12-O14-H30 179°,0.47
5,C1-C2-C4-C5 -173°; C2-C4-C5-C6 71°; C9-C10-C11-C12 -62°; C10-C11-C12-O13 -28°; C11-C12-O14-H30 177°,0.68

### CC(=O)C[C@H]1C=CCC[C@@H]1CC(=O)O

conformer,shape,energy above the lowest (kcal/mol)
1,C1-C2-C4-C5 168°; C2-C4-C5-C6 154°; C9-C10-C11-C12 152°; C10-C11-C12-O13 -4°; C11-C12-O14-H30 180°,0.00
2,C1-C2-C4-C5 -63°; C2-C4-C5-C6 178°; C9-C10-C11-C12 166°; C10-C11-C12-O13 -7°; C11-C12-O14-H30 178°,0.57
3,C1-C2-C4-C5 -172°; C2-C4-C5-C6 65°; C9-C10-C11-C12 164°; C10-C11-C12-O13 -12°; C11-C12-O14-H30 179°,0.94
4,C1-C2-C4-C5 -165°; C2-C4-C5-C6 69°; C9-C10-C11-C12 71°; C10-C11-C12-O13 20°; C11-C12-O14-H30 -178°,1.06
5,C1-C2-C4-C5 -167°; C2-C4-C5-C6 66°; C9-C10-C11-C12 66°; C10-C11-C12-O13 16°; C11-C12-O14-H30 -177°,1.31